**Bond strengths of CCCC(=O)c1cccc(NC(C)=O)c1, computed (isolated molecules, 298.15 K, from a machine-learned potential, ±0.6 kcal/mol)**

bond	radicals formed	bond dissociation enthalpy (kcal/mol)
C-H	CCCC(=O)c1cc[c]c(NC(C)=O)c1 + hydrogen atom ([H])	113.3
C-H	CCCC(=O)c1[c]c(NC(C)=O)ccc1 + hydrogen atom ([H])	112.9
C-H	CCCC(=O)c1c[c]cc(NC(C)=O)c1 + hydrogen atom ([H])	112.8
C-H	CCCC(=O)c1[c]ccc(NC(C)=O)c1 + hydrogen atom ([H])	112.6
C-N	CCCC(=O)c1c[c]ccc1 + CC([NH])=O	110.3
C-H	[CH2]CCC(=O)c1cccc(NC(C)=O)c1 + hydrogen atom ([H])	101.7
C-H	C[CH]CC(=O)c1cccc(NC(C)=O)c1 + hydrogen atom ([H])	98.7
C-C	CCC[C]=O + CC(=O)Nc1c[c]ccc1	98.4
C-H	[CH2]C(=O)Nc1cccc(C(=O)CCC)c1 + hydrogen atom ([H])	98.1
N-H	CCCC(=O)c1cccc([N]C(C)=O)c1 + hydrogen atom ([H])	97.1
C-H	CC[CH]C(=O)c1cccc(NC(C)=O)c1 + hydrogen atom ([H])	92.0
C-C	methyl radical ([CH3]) + [CH2]CC(=O)c1cccc(NC(C)=O)c1	89.6
C-C	CCCC(=O)c1cccc(N[C]=O)c1 + methyl radical ([CH3])	88.2
C-C	[CH2]CC + CC(=O)Nc1cccc([C]=O)c1	84.8
C-N	CCCC(=O)c1cccc([NH])c1 + acetyl radical (C[C]=O)	83.7
C-C	ethyl radical ([CH2]C) + [CH2]C(=O)c1cccc(NC(C)=O)c1	83.6